Geometry, calculated (isolated molecules, Å, at the energy minimum):

**CC(C)(C)c1nc(S(C)(=O)=O)cnc1/C=N/c1cncnn1, C13H16N6O2S**

38
CC(C)(C)c1nc(S(C)(=O)=O)cnc1/C=N/c1cncnn1
H -0.297 -3.117 2.727
S 2.570 -3.219 2.144
C 0.018 0.173 -2.351
H 1.981 1.722 0.061
C -5.327 3.131 -0.914
H -0.936 0.630 -2.112
C -0.722 -0.752 0.508
N -1.031 -1.657 1.444
C 1.239 -2.222 1.498
H -2.631 3.737 0.767
H -6.263 3.595 -1.185
O 2.107 -3.757 3.389
H -0.156 -0.860 -2.655
H 4.683 -2.599 2.819
N -5.128 1.913 -1.397
C -1.924 0.042 0.166
H 2.303 -1.320 -2.040
C 1.228 1.684 -0.727
C 2.367 -0.275 -1.739
N 1.550 -1.383 0.523
C 3.830 -2.028 2.458
N -4.486 3.841 -0.143
C 0.590 -0.633 -0.023
H 3.160 -0.187 -1.002
C -3.119 1.923 -0.309
H 4.068 -1.523 1.527
H 3.483 -1.334 3.218
C -3.362 3.224 0.156
N -3.987 1.294 -1.090
H -2.853 -0.528 0.157
N -1.900 1.306 0.002
H 2.635 0.322 -2.611
H 0.303 2.112 -0.353
H 1.584 2.286 -1.564
C 1.028 0.238 -1.200
O 3.020 -4.087 1.101
C -0.054 -2.397 1.959
H 0.432 0.706 -3.207

Rotational constants (GHz): 0.627, 0.117, 0.107

**CC(C)(C)c1nc(S(C)(=O)=O)cnc1/C=N\c1cncnn1, C13H16N6O2S**

38
CC(C)(C)c1nc(S(C)(=O)=O)cnc1/C=N\c1cncnn1
C -0.046 1.910 -1.279
C 0.486 -1.619 -1.761
H 5.373 1.273 -0.530
H 0.291 2.817 -1.760
N 2.775 -0.659 -0.376
H -0.163 3.428 2.244
H -2.060 -2.633 -1.034
H -0.240 -2.380 -2.029
C -0.193 -2.519 1.057
H -2.795 -3.156 0.477
C -1.359 -1.570 0.756
C 2.692 -0.956 -1.665
N 1.697 -1.847 -2.082
N 3.762 0.150 0.023
S -1.593 3.479 0.377
N 0.390 0.740 -1.744
H -2.309 -2.041 2.618
O -0.824 4.520 -0.238
C -1.983 -1.147 2.085
N 4.596 0.327 -2.206
H -1.709 2.555 2.528
H 0.627 -1.992 1.544
H -3.281 -1.623 -0.255
C -1.240 3.436 2.102
H 0.205 -3.001 0.166
H -2.839 -0.495 1.937
O -3.012 3.426 0.205
C -0.025 -0.368 -1.129
C 3.633 -0.480 -2.592
C -2.435 -2.285 -0.072
C 4.601 0.610 -0.891
H 3.572 -0.761 -3.635
C -0.884 -0.338 -0.006
C -0.913 1.936 -0.202
H -1.260 -0.621 2.708
H -1.676 4.345 2.510
H -0.543 -3.307 1.723
N -1.319 0.843 0.430

Rotational constants (GHz): 0.356, 0.202, 0.151

**C=C[C@@H](CC1CC1)OC(C)=O, C9H14O2**

25
C=C[C@@H](CC1CC1)OC(C)=O
C -2.369 -1.292 -0.758
H -2.030 -2.601 -2.526
C -0.942 -1.172 -1.212
H 2.487 -2.062 1.524
H 0.685 4.118 0.592
C 0.278 3.123 0.696
H -2.296 -0.848 -2.934
H -0.270 -1.953 -0.886
H -2.901 -0.375 -0.550
H 3.449 -0.633 1.874
C -0.330 0.198 -1.314
H 2.516 -1.392 3.179
H -0.662 0.699 0.757
C 1.363 -0.264 1.800
H -0.479 2.965 1.453
H 1.472 2.274 -0.812
O 0.675 0.299 2.612
H -1.070 0.899 -1.708
C 0.696 2.118 -0.070
C 2.526 -1.155 2.122
C 0.144 0.732 0.025
H 0.512 0.193 -2.012
O 1.191 -0.167 0.467
H -2.640 -2.126 -0.128
C -2.005 -1.576 -2.191

Rotational constants (GHz): 1.413, 0.720, 0.560

**COC(=O)/C=C\N(C)C, C6H11NO2**

20
COC(=O)/C=C\N(C)C
H 0.040 -2.703 -2.379
C 0.942 0.432 -1.526
H 0.831 -1.471 -3.379
H 1.236 0.605 -2.562
C -1.159 -0.461 0.501
O -1.217 1.076 2.222
H -1.313 -1.990 -0.907
N 0.273 -0.849 -1.464
H 0.249 1.210 -1.217
H -1.298 2.308 3.809
H 1.815 0.484 -0.880
C -0.410 0.492 1.301
C 0.743 -1.873 -2.369
C -0.540 1.952 3.121
H -0.093 2.785 2.583
O 0.780 0.727 1.253
H 0.244 1.421 3.657
C -0.734 -1.121 -0.611
H -2.109 -0.767 0.910
H 1.720 -2.256 -2.065

Rotational constants (GHz): 4.487, 0.822, 0.734

**CC(=O)N[C@@H]1S[C@H]([Si](C)(C)C)[C@H](C)c2cc[nH]c21, C13H22N2OSSi**

40
CC(=O)N[C@@H]1S[C@H]([Si](C)(C)C)[C@H](C)c2cc[nH]c21
H 5.353 -0.122 2.855
H -3.944 1.852 1.893
H 3.868 -0.919 3.412
H 5.046 -1.795 2.412
C 4.573 -0.832 2.589
H 3.577 -1.255 -1.213
C -0.868 0.688 -0.492
H -1.103 -1.567 1.133
H 0.034 -2.944 -2.739
H -1.598 -0.833 -1.782
H -1.572 -2.721 -0.116
Si -2.489 1.592 -0.077
C 0.390 -1.298 -1.261
H -0.474 1.229 -1.360
C 1.579 -0.786 -0.793
H -2.673 -1.416 0.331
C -1.624 -1.675 0.182
H -3.234 0.236 1.883
H -4.714 1.553 -1.146
C -3.033 1.288 1.684
H 2.437 1.097 -0.270
H 2.071 -0.427 2.169
C 3.930 -0.372 1.307
C 0.723 -2.335 -2.179
C -3.783 1.002 -1.288
N 2.598 -0.145 1.359
H -2.269 1.620 2.388
C 2.095 -2.405 -2.240
C -2.180 3.417 -0.311
H -4.003 -0.059 -1.169
H -1.851 3.637 -1.327
H -3.458 1.164 -2.317
C 1.848 0.301 0.190
N 2.607 -1.458 -1.402
H -3.088 3.992 -0.121
H -1.409 3.769 0.375
H 2.740 -3.044 -2.816
S 0.295 0.979 0.863
O 4.579 -0.210 0.280
C -0.972 -0.796 -0.885

Rotational constants (GHz): 0.583, 0.225, 0.186

**CP(C)[C@@H]1C[C@H](OC[C@@H]2CCc3ncnnc3C2)N1, C13H21N4OP**

40
CP(C)[C@@H]1C[C@H](OC[C@@H]2CCc3ncnnc3C2)N1
H 0.649 2.947 -0.032
H 0.527 1.098 4.228
H 0.072 3.297 -2.414
C -1.087 2.103 -0.999
H -1.497 2.787 -2.997
H 2.138 -0.248 1.241
H -0.957 -1.699 1.198
C -0.219 -0.029 -2.727
C -1.894 0.804 -1.041
H -2.292 0.582 -0.053
H -1.724 2.903 -0.618
H 0.865 -4.337 2.002
N 0.340 -1.020 -3.409
H -1.997 -1.539 2.633
C 0.116 1.990 -0.080
C 0.711 1.113 1.999
O -0.327 1.614 1.211
P 0.220 -2.353 3.244
H -1.649 -1.240 -1.751
H -2.742 0.946 -1.715
H -1.672 -3.136 1.969
C 1.097 -0.645 -4.444
N 0.793 1.591 -4.154
C -1.041 -0.366 -1.520
C -0.633 2.465 -2.412
H 1.514 1.856 2.073
C 0.232 0.555 3.336
H 1.561 -1.427 -5.028
H -0.845 0.407 3.329
H 2.281 -3.445 2.554
N 1.191 -0.220 1.594
N 1.355 0.595 -4.838
C -1.238 -2.152 2.148
H -0.349 -0.670 -0.729
C 1.287 -3.339 2.120
H 1.989 -0.743 3.534
C 0.006 1.303 -3.123
H 1.365 -2.868 1.139
H 0.815 1.238 -0.462
C 1.039 -0.717 2.994

Rotational constants (GHz): 0.595, 0.193, 0.168